Relaxed molecules: calculated positions (Å); atoms in the order of the SMILES, hydrogens last

atom x y z
N1 1.366 -0.963 4.255
C2 1.484 -0.750 3.123
C3 1.623 -0.491 1.719
C4 1.945 -1.536 0.847
C5 2.061 -1.284 -0.510
C6 1.865 0.003 -1.016
C7 1.895 0.252 -2.488
S8 0.368 -0.316 -3.324
S9 -1.089 0.730 -2.371
C10 -1.578 -0.392 -1.014
C11 -2.721 0.231 -0.271
C12 -2.839 -0.032 1.206
C13 -2.431 1.327 0.715
C14 1.564 1.040 -0.135
C15 1.440 0.800 1.227
H16 2.094 -2.532 1.238
H17 2.287 -2.095 -1.189
H18 2.686 -0.318 -2.977
H19 2.036 1.308 -2.709
H20 -0.724 -0.531 -0.352
H21 -1.849 -1.351 -1.452
H22 -3.647 0.311 -0.823
H23 -3.828 -0.148 1.620
H24 -2.077 -0.650 1.660
H25 -3.140 2.135 0.802
H26 -1.395 1.611 0.837
H27 1.409 2.038 -0.522
H28 1.197 1.602 1.909

SMILES: N#Cc1ccc(CSSCC2CC2)cc1


atom x y z
C1 1.479 2.004 -2.123
C2 1.584 1.837 -0.800
C3 0.866 0.805 -0.087
C4 0.800 0.419 1.202
C5 -0.087 -0.758 0.909
O6 -1.319 -0.730 1.579
C7 -2.137 -1.815 1.202
C8 -0.081 -0.272 -0.582
H9 0.839 1.360 -2.713
H10 2.022 2.780 -2.642
H11 2.224 2.489 -0.218
H12 1.240 0.783 2.120
H13 0.390 -1.737 1.041
H14 -3.067 -1.726 1.755
H15 -2.353 -1.796 0.129
H16 -1.661 -2.770 1.446
H17 -1.056 0.096 -0.900
H18 0.316 -0.969 -1.320

SMILES: C=CC1=C[C@@H](OC)C1


atom x y z
C1 -3.233 1.170 0.766
C2 -2.371 1.925 1.449
O3 -1.015 1.850 1.446
C4 -0.446 0.894 0.572
C5 1.028 1.171 0.518
C6 1.857 0.625 -0.379
N7 1.477 -0.306 -1.333
C8 2.360 -0.756 -2.290
C9 1.845 -1.894 -3.132
O10 3.470 -0.283 -2.421
C11 -0.652 -0.541 1.058
C12 -0.720 -0.778 2.534
O13 -0.684 -1.436 0.236
H14 -2.942 0.372 0.100
H15 -4.285 1.371 0.884
H16 -2.698 2.713 2.112
H17 -0.896 0.972 -0.423
H18 1.414 1.859 1.253
H19 2.903 0.887 -0.420
H20 0.601 -0.795 -1.210
H21 2.203 -2.830 -2.705
H22 0.759 -1.924 -3.169
H23 2.251 -1.799 -4.134
H24 -0.680 -1.844 2.735
H25 0.103 -0.263 3.030
H26 -1.647 -0.358 2.923

SMILES: C=CO[C@@H](/C=C\NC(C)=O)C(C)=O


atom x y z
C1 -2.046 4.169 -0.675
O2 -1.254 3.159 -0.096
C3 -0.442 3.671 0.930
C4 0.386 2.589 1.536
C5 0.364 1.308 1.149
C6 1.194 0.294 1.771
C7 1.248 -1.009 1.426
C8 0.490 -1.640 0.363
C9 0.615 -2.937 0.051
C10 -0.162 -3.599 -1.038
C11 0.715 -4.361 -1.997
O12 1.877 -4.626 -1.837
O13 0.022 -4.754 -3.086
H14 -2.713 4.620 0.064
H15 -1.423 4.957 -1.113
H16 -2.639 3.708 -1.458
H17 -1.065 4.140 1.706
H18 0.213 4.461 0.534
H19 1.042 2.900 2.343
H20 -0.298 1.029 0.341
H21 1.826 0.631 2.584
H22 1.921 -1.656 1.976
H23 -0.203 -1.031 -0.207
H24 1.316 -3.557 0.598
H25 -0.868 -4.330 -0.630
H26 -0.756 -2.881 -1.601
H27 0.643 -5.250 -3.635

SMILES: COC/C=C/C=C\C=C\CC(=O)O